Calculated conformers (isolated molecules, atoms numbered as in the SMILES, hydrogens last, ±0.1 kcal/mol):

O=CCOC(=O)OCBr

conformer: shape | energy above the lowest (kcal/mol)
- 1: O1-C2-C3-O4 2°; C2-C3-O4-C5 -74°; C3-O4-C5-O6 -7°; O4-C5-O7-C8 176°; C5-O7-C8-Br9 -85° | 0.00
- 2: O1-C2-C3-O4 -179°; C2-C3-O4-C5 70°; C3-O4-C5-O6 0°; O4-C5-O7-C8 175°; C5-O7-C8-Br9 -83° | 0.36
- 3: O1-C2-C3-O4 -179°; C2-C3-O4-C5 -72°; C3-O4-C5-O6 1°; O4-C5-O7-C8 176°; C5-O7-C8-Br9 -84° | 0.55
- 4: O1-C2-C3-O4 167°; C2-C3-O4-C5 170°; C3-O4-C5-O6 -1°; O4-C5-O7-C8 175°; C5-O7-C8-Br9 -83° | 1.17

O=CCOC(=O)OCC(F)(F)F

- 1: O1-C2-C3-O4 1°; C2-C3-O4-C5 -73°; C3-O4-C5-O6 -7°; O4-C5-O7-C8 177°; C5-O7-C8-C9 -103° | 0.00
- 2: O1-C2-C3-O4 2°; C2-C3-O4-C5 -73°; C3-O4-C5-O6 -8°; O4-C5-O7-C8 -180°; C5-O7-C8-C9 -176° | 0.22
- 3: O1-C2-C3-O4 -180°; C2-C3-O4-C5 -70°; C3-O4-C5-O6 0°; O4-C5-O7-C8 -175°; C5-O7-C8-C9 100° | 0.41
- 4: O1-C2-C3-O4 2°; C2-C3-O4-C5 -74°; C3-O4-C5-O6 -8°; O4-C5-O7-C8 -178°; C5-O7-C8-C9 103° | 0.57
- 5: O1-C2-C3-O4 -176°; C2-C3-O4-C5 -175°; C3-O4-C5-O6 1°; O4-C5-O7-C8 180°; C5-O7-C8-C9 -175° | 1.33

O=CCOC(=O)OCC1CC1

- 1: O1-C2-C3-O4 178°; C2-C3-O4-C5 -69°; C3-O4-C5-O6 1°; O4-C5-O7-C8 -176°; C5-O7-C8-C9 92° | 0.00
- 2: O1-C2-C3-O4 176°; C2-C3-O4-C5 -69°; C3-O4-C5-O6 2°; O4-C5-O7-C8 177°; C5-O7-C8-C9 -94° | 0.10
- 3: O1-C2-C3-O4 1°; C2-C3-O4-C5 -73°; C3-O4-C5-O6 -7°; O4-C5-O7-C8 -178°; C5-O7-C8-C9 78° | 0.19
- 4: O1-C2-C3-O4 1°; C2-C3-O4-C5 -74°; C3-O4-C5-O6 -7°; O4-C5-O7-C8 179°; C5-O7-C8-C9 -179° | 0.52
- 5: O1-C2-C3-O4 0°; C2-C3-O4-C5 -74°; C3-O4-C5-O6 -7°; O4-C5-O7-C8 180°; C5-O7-C8-C9 -179° | 1.36

O=CCOC(=O)OC[C@H]1CO1

- 1: O1-C2-C3-O4 2°; C2-C3-O4-C5 -72°; C3-O4-C5-O6 -9°; O4-C5-O7-C8 -179°; C5-O7-C8-C9 77° | 0.00
- 2: O1-C2-C3-O4 1°; C2-C3-O4-C5 -73°; C3-O4-C5-O6 -7°; O4-C5-O7-C8 178°; C5-O7-C8-C9 -86° | 0.05
- 3: O1-C2-C3-O4 -1°; C2-C3-O4-C5 73°; C3-O4-C5-O6 7°; O4-C5-O7-C8 179°; C5-O7-C8-C9 179° | 0.17
- 4: O1-C2-C3-O4 2°; C2-C3-O4-C5 -74°; C3-O4-C5-O6 -8°; O4-C5-O7-C8 180°; C5-O7-C8-C9 177° | 0.57
- 5: O1-C2-C3-O4 0°; C2-C3-O4-C5 73°; C3-O4-C5-O6 7°; O4-C5-O7-C8 -180°; C5-O7-C8-C9 -180° | 1.07

O=CCOC(=O)OCCCO

- 1: O1-C2-C3-O4 178°; C2-C3-O4-C5 -69°; C3-O4-C5-O6 1°; O4-C5-O7-C8 179°; C5-O7-C8-C9 -82° | 0.00
- 2: O1-C2-C3-O4 180°; C2-C3-O4-C5 -70°; C3-O4-C5-O6 1°; O4-C5-O7-C8 179°; C5-O7-C8-C9 178° | 0.10
- 3: O1-C2-C3-O4 2°; C2-C3-O4-C5 -72°; C3-O4-C5-O6 -9°; O4-C5-O7-C8 -176°; C5-O7-C8-C9 80° | 0.18
- 4: O1-C2-C3-O4 -4°; C2-C3-O4-C5 69°; C3-O4-C5-O6 -171°; O4-C5-O7-C8 -176°; C5-O7-C8-C9 -98°; hydrogen bond O11-H···O6 2.00 Å | 0.50
- 5: O1-C2-C3-O4 1°; C2-C3-O4-C5 -75°; C3-O4-C5-O6 -7°; O4-C5-O7-C8 178°; C5-O7-C8-C9 -83° | 1.46

O=CCOC(=O)OCF

- 1: O1-C2-C3-O4 2°; C2-C3-O4-C5 -74°; C3-O4-C5-O6 -7°; O4-C5-O7-C8 177°; C5-O7-C8-F9 -83° | 0.00
- 2: O1-C2-C3-O4 179°; C2-C3-O4-C5 -70°; C3-O4-C5-O6 1°; O4-C5-O7-C8 -175°; C5-O7-C8-F9 82° | 0.40
- 3: O1-C2-C3-O4 1°; C2-C3-O4-C5 -75°; C3-O4-C5-O6 -6°; O4-C5-O7-C8 -178°; C5-O7-C8-F9 84° | 0.69
- 4: O1-C2-C3-O4 175°; C2-C3-O4-C5 174°; C3-O4-C5-O6 -1°; O4-C5-O7-C8 -177°; C5-O7-C8-F9 82° | 1.15